Reaction enthalpies from bond strengths, calculated (isolated molecules, 298.15 K, bond dissociation enthalpies in kJ/mol, ±2 kJ/mol)

C#CC1CCCCCC1 + F (hydrogen fluoride) -> C#CF (fluoroacetylene) + C1CCCCCC1; broken C-C in C#CC1CCCCCC1 507, F-H in F (hydrogen fluoride) 570; formed C-F in C#CF (fluoroacetylene) 542, C-H in C1CCCCCC1 401; ΔH 1077 - 943 = 134 kJ/mol

C#CC1CCCNC1 + CCl (chloromethane) -> C#CC1(C)CCCNC1 + Cl (hydrogen chloride); broken C-H in C#CC1CCCNC1 370, C-Cl in CCl (chloromethane) 350; formed C-C in C#CC1(C)CCCNC1 331, H-Cl in Cl (hydrogen chloride) 431; ΔH 720 - 762 = -42 kJ/mol